## Enthalpies of isomers (computed, isolated molecules, 298.15 K)

### C10H13FN4O2S (±3 kJ/mol)

isomer: ΔH relative to the lowest isomer listed (kJ/mol)
O=C(N[C@@H]1Oc2[nH]nnc2[C@@H]1F)[C@H]1CCCCS1: 0
O/N=C/[C@@H]1C[C@@H]([C@H](O)c2cc(F)nnn2)CCS1: 200
O/N=C/[C@@H]1CCC[C@@]1(F)Sc1cnnc(NO)c1: 274

### C9H13F3O2 (±1 kJ/mol)

CC(=O)[C@H]1CC[C@H](OC(F)(F)F)CC1: 0
CC(=O)[C@H]1CC[C@@H](OC(F)(F)F)CC1: 2

### C10H16O3SSi (±3 kJ/mol)

COS(=O)(=O)c1cccc([Si](C)(C)C)c1: 0
C[Si](C)(C)COS(=O)(=O)c1ccccc1: 7